Conformers (calculated, isolated molecules, atoms numbered as in the SMILES, hydrogens last, ±0.4 kJ/mol)

**O/N=C/[C@@H]1CCC[C@@H]2NCCC[C@@H]12**

conformer: shape | energy above the lowest (kJ/mol)
1: H14-O1-N2-C3 -180°; N2-C3-C4-C5 -115°; C3 on C4 equatorial; N9 on C8 equatorial; C12 on C13 equatorial; C7 on C8 equatorial; C4 on C13 equatorial | 0.00
2: H14-O1-N2-C3 -180°; N2-C3-C4-C5 -117°; C3 on C4 equatorial; N9 on C8 equatorial; C12 on C13 equatorial; C7 on C8 equatorial; C4 on C13 equatorial | 3.54
3: H14-O1-N2-C3 -180°; N2-C3-C4-C5 14°; C3 on C4 equatorial; N9 on C8 equatorial; C12 on C13 equatorial; C7 on C8 equatorial; C4 on C13 equatorial | 5.34
4: H14-O1-N2-C3 -179°; N2-C3-C4-C5 104°; C3 on C4 equatorial; N9 on C8 equatorial; C12 on C13 equatorial; C7 on C8 equatorial; C4 on C13 equatorial | 5.91
5: H14-O1-N2-C3 179°; N2-C3-C4-C5 12°; C3 on C4 equatorial; N9 on C8 equatorial; C12 on C13 equatorial; C7 on C8 equatorial; C4 on C13 equatorial | 8.56

**O/N=C/[C@@H]1CCC[C@H]2NCCC[C@H]12**

1: H14-O1-N2-C3 -180°; N2-C3-C4-C5 -117°; C3 on C4 axial; N9 on C8 equatorial; C12 on C13 equatorial; C7 on C8 equatorial; C4 on C13 equatorial | 0.00
2: H14-O1-N2-C3 180°; N2-C3-C4-C5 108°; C3 on C4 axial; N9 on C8 equatorial; C12 on C13 equatorial; C7 on C8 equatorial; C4 on C13 equatorial | 5.70
3: H14-O1-N2-C3 -180°; N2-C3-C4-C5 -117° | 26.94
4: H14-O1-N2-C3 179°; N2-C3-C4-C5 15° | 30.96
5: H14-O1-N2-C3 -180°; N2-C3-C4-C5 -113° | 32.04

**O/N=C/[C@@H]1CCCC[C@@H]1C#Cc1ccncc1**

1: H18-O1-N2-C3 -180°; N2-C3-C4-C5 -10°; C3 on C4 axial; C10 on C9 equatorial | 0.00
2: H18-O1-N2-C3 -179°; N2-C3-C4-C5 -110°; C3 on C4 axial; C10 on C9 equatorial | 1.85
3: H18-O1-N2-C3 180°; N2-C3-C4-C5 112°; C3 on C4 axial; C10 on C9 equatorial | 6.71
4: H18-O1-N2-C3 180°; N2-C3-C4-C5 -125° | 21.15
5: H18-O1-N2-C3 -179°; N2-C3-C4-C5 -111° | 22.41

**O/N=C\[C@@H]1CCCC[C@H]1C#Cc1ccncc1**

1: H18-O1-N2-C3 -178°; N2-C3-C4-C5 -81°; C3 on C4 equatorial; C10 on C9 equatorial | 0.00
2: H18-O1-N2-C3 -178°; N2-C3-C4-C5 -81°; C3 on C4 equatorial; C10 on C9 equatorial | 0.21
3: H18-O1-N2-C3 179°; N2-C3-C4-C5 65°; C3 on C4 equatorial; C10 on C9 equatorial | 7.01
4: H18-O1-N2-C3 -178°; N2-C3-C4-C5 -80° | 25.12
5: H18-O1-N2-C3 -178°; N2-C3-C4-C5 -84° | 25.52

**O/N=C/[C@@H]1CCCC[C@H]1C(F)F**

1: H13-O1-N2-C3 180°; N2-C3-C4-C5 -120°; C8-C9-C10-F11 57°; C3 on C4 equatorial; C10 on C9 equatorial | 0.00
2: H13-O1-N2-C3 178°; N2-C3-C4-C5 -105°; C8-C9-C10-F11 -171°; C3 on C4 equatorial; C10 on C9 equatorial | 5.36
3: H13-O1-N2-C3 180°; N2-C3-C4-C5 15°; C8-C9-C10-F11 -166°; C3 on C4 equatorial; C10 on C9 equatorial | 6.27
4: H13-O1-N2-C3 -180°; N2-C3-C4-C5 130°; C8-C9-C10-F11 -178°; C3 on C4 axial; C10 on C9 axial | 7.82
5: H13-O1-N2-C3 180°; N2-C3-C4-C5 15°; C8-C9-C10-F11 -170°; C3 on C4 equatorial; C10 on C9 equatorial | 9.33

**O/N=C\[C@@H]1CCCC[C@@H]1C(F)F**

1: H13-O1-N2-C3 178°; N2-C3-C4-C5 -143°; C8-C9-C10-F11 49°; C3 on C4 axial; C10 on C9 equatorial | 0.00
2: H13-O1-N2-C3 179°; N2-C3-C4-C5 -152°; C8-C9-C10-F11 59°; C3 on C4 equatorial; C10 on C9 axial | 3.62
3: H13-O1-N2-C3 -180°; N2-C3-C4-C5 44°; C8-C9-C10-F11 -54°; C3 on C4 equatorial; C10 on C9 axial | 14.72
4: H13-O1-N2-C3 178°; N2-C3-C4-C5 -165°; C8-C9-C10-F11 52° | 15.95